# Geometry, calculated (isolated molecules, Å, at the energy minimum)

## CC(C)/C=C/C(=O)CS, C7H12OS

21
CC(C)/C=C/C(=O)CS
C 2.388 -1.048 0.500
C 1.673 0.216 0.026
C 2.442 0.870 -1.121
C 0.284 -0.119 -0.411
C -0.836 0.320 0.170
C -2.169 -0.064 -0.349
O -2.323 -0.809 -1.297
C -3.368 0.498 0.379
S -3.549 -0.324 1.988
H 1.865 -1.508 1.337
H 2.444 -1.779 -0.308
H 3.406 -0.815 0.814
H 1.612 0.920 0.860
H 2.512 0.187 -1.968
H 1.949 1.779 -1.460
H 3.455 1.122 -0.807
H 0.180 -0.782 -1.267
H -0.797 0.974 1.033
H -4.261 0.369 -0.225
H -3.224 1.552 0.613
H -3.684 -1.559 1.491

Rotational constants (GHz): 2.646, 0.547, 0.503

## CC(C)/C=C\C(=O)CS, C7H12OS

21
CC(C)/C=C\C(=O)CS
C -0.825 -0.886 2.557
C -0.070 -0.763 1.237
C 1.357 -1.297 1.372
C -0.028 0.672 0.806
C -0.110 1.165 -0.439
C -0.289 0.353 -1.660
O -0.050 -0.839 -1.727
C -0.775 1.095 -2.887
S 0.586 2.055 -3.608
H -0.867 -1.926 2.878
H -0.326 -0.313 3.341
H -1.846 -0.516 2.466
H -0.573 -1.348 0.470
H 1.924 -0.709 2.095
H 1.871 -1.261 0.413
H 1.339 -2.331 1.717
H 0.083 1.393 1.612
H -0.081 2.238 -0.584
H -1.538 1.828 -2.629
H -1.170 0.386 -3.608
H 1.388 1.006 -3.823

Rotational constants (GHz): 3.384, 0.565, 0.553

## COC(=O)c1cccc(OC(C)=O)c1OC, C11H12O5

28
COC(=O)c1cccc(OC(C)=O)c1OC
C -0.694 1.231 -4.343
O -0.190 0.341 -3.342
C -0.078 0.894 -2.120
O -0.394 2.036 -1.892
C 0.509 -0.053 -1.138
C 1.310 -1.104 -1.607
C 1.991 -1.932 -0.733
C 1.869 -1.732 0.638
C 1.063 -0.716 1.107
O 0.983 -0.506 2.473
C -0.239 -0.707 3.045
C -0.221 -0.254 4.470
O -1.173 -1.180 2.462
C 0.367 0.140 0.244
O -0.371 1.102 0.836
C -1.753 1.198 0.476
H -0.707 0.656 -5.261
H -1.695 1.563 -4.082
H -0.046 2.098 -4.439
H 1.403 -1.242 -2.672
H 2.613 -2.728 -1.113
H 2.379 -2.364 1.352
H 0.668 -0.625 4.975
H -0.183 0.834 4.487
H -1.119 -0.598 4.970
H -2.313 1.274 1.405
H -2.071 0.301 -0.054
H -1.909 2.074 -0.144

Rotational constants (GHz): 1.052, 0.354, 0.286

## CC(=O)O[C@H]1C[C@H]1c1ccccc1, C11H12O2

25
CC(=O)O[C@H]1C[C@H]1c1ccccc1
C 2.085 -2.249 0.133
C 0.607 -2.173 0.362
O -0.236 -2.755 -0.267
O 0.325 -1.333 1.384
C -1.049 -1.083 1.576
C -1.346 0.178 2.305
C -1.640 0.079 0.827
C -0.812 0.802 -0.179
C -0.171 2.003 0.112
C 0.596 2.652 -0.852
C 0.728 2.105 -2.123
C 0.087 0.908 -2.425
C -0.678 0.262 -1.462
H 2.606 -2.415 1.072
H 2.302 -3.043 -0.573
H 2.420 -1.294 -0.272
H -1.642 -1.971 1.725
H -2.171 0.189 2.999
H -0.484 0.760 2.595
H -2.679 -0.051 0.553
H -0.275 2.440 1.096
H 1.085 3.585 -0.610
H 1.323 2.608 -2.872
H 0.184 0.475 -3.412
H -1.163 -0.677 -1.692

Rotational constants (GHz): 1.172, 0.683, 0.535

## CC(=O)O[C@H]1C[C@@H]1c1ccccc1, C11H12O2

25
CC(=O)O[C@H]1C[C@@H]1c1ccccc1
C -0.912 4.201 0.819
C -0.741 2.714 0.880
O -0.073 2.115 1.682
O -1.443 2.107 -0.103
C -1.306 0.701 -0.135
C -1.602 0.061 -1.445
C -0.182 0.122 -0.923
C 0.512 -1.101 -0.430
C 1.106 -1.104 0.833
C 1.779 -2.232 1.289
C 1.866 -3.367 0.488
C 1.272 -3.371 -0.769
C 0.597 -2.243 -1.224
H -1.970 4.454 0.824
H -0.486 4.576 -0.109
H -0.411 4.655 1.666
H -1.597 0.213 0.784
H -2.108 -0.892 -1.428
H -1.860 0.718 -2.261
H 0.446 0.860 -1.408
H 1.028 -0.220 1.452
H 2.233 -2.226 2.270
H 2.387 -4.244 0.844
H 1.332 -4.251 -1.394
H 0.132 -2.246 -2.201

Rotational constants (GHz): 1.930, 0.429, 0.363

## C[Si](C)(C)/C=C\C(=O)COC(F)(F)F, C8H13F3O2Si

27
C[Si](C)(C)/C=C\C(=O)COC(F)(F)F
C -1.629 -0.424 1.659
Si -1.661 0.866 0.314
C -3.394 0.937 -0.391
C -1.214 2.565 0.939
C -0.600 0.362 -1.169
C 0.701 0.031 -1.243
C 1.590 0.067 -0.065
O 1.268 0.550 1.002
C 3.011 -0.457 -0.209
O 3.167 -1.443 -1.235
C 2.904 -2.700 -0.845
F 3.776 -3.142 0.066
F 2.971 -3.484 -1.902
F 1.688 -2.819 -0.299
H -1.862 -1.411 1.257
H -0.664 -0.472 2.157
H -2.389 -0.186 2.406
H -3.698 -0.031 -0.795
H -4.116 1.215 0.377
H -3.466 1.671 -1.195
H -0.220 2.576 1.381
H -1.933 2.875 1.699
H -1.246 3.300 0.134
H -1.136 0.301 -2.115
H 1.150 -0.286 -2.175
H 3.650 0.371 -0.509
H 3.351 -0.831 0.754

Rotational constants (GHz): 1.300, 0.273, 0.262